Electron affinities of radicals, calculated (isolated molecules, 298.15 K, ±0.5 kcal/mol)

| radical | anion | electron affinity (kcal/mol) |
| --- | --- | --- |
| [CH2]S(=O)(=O)CCCCS(C)(=O)=O | [CH2-]S(=O)(=O)CCCCS(C)(=O)=O | 61.1 |
| CS(=O)(=O)[CH]CCCS(C)(=O)=O | CS(=O)(=O)[CH-]CCCS(C)(=O)=O | 53.0 |
| OCCC=CC[S] | OCCC=CC[S-] | 57.6 |
| COC([O])(CCl)C[N+](=O)[O-] | COC([O-])(CCl)C[N+](=O)[O-] | 82.7 |
| N#C[CH]OC(=O)C(N)Cc1ccccc1 | N#C[CH-]OC(=O)C(N)Cc1ccccc1 | 45.9 |
| N#CCOC(=O)[C](N)Cc1ccccc1 | N#CCOC(=O)[C-](N)Cc1ccccc1 | 37.5 |
| N#CCOC(=O)C([NH])Cc1ccccc1 | N#CCOC(=O)C([NH-])Cc1ccccc1 | 42.3 |
| [S]C1CCN=N1 | [S-]C1CCN=N1 | 59.3 |
| [CH2]S(=O)(=O)c1ccc2ccc(C(=O)O)cc2n1 | [CH2-]S(=O)(=O)c1ccc2ccc(C(=O)O)cc2n1 | 60.1 |
| CS(=O)(=O)c1ccc2ccc(C([O])=O)cc2n1 | CS(=O)(=O)c1ccc2ccc(C(=O)[O-])cc2n1 | 94.3 |
| COC(=O)[C](N)C(=O)OCC(F)(F)F | COC(=O)[C-](N)C(=O)OCC(F)(F)F | 46.2 |
| COC(=O)C([NH])C(=O)OCC(F)(F)F | COC(=O)C([NH-])C(=O)OCC(F)(F)F | 41.3 |
| Cc1cncn1CC[O] | Cc1cncn1CC[O-] | 58.4 |
| [O]Cc1cc(CO)[nH]n1 | [O-]Cc1cc(CO)[nH]n1 | 46.8 |
| [O]Cc1cc(CO)n[nH]1 | [O-]Cc1cc(CO)n[nH]1 | 63.6 |
| OCC1=CC(CO)=N[N]1 | OCc1cc(CO)[n-]n1 | 79.4 |
| [CH2]C(=O)CC(NB(O)O)C(=O)O | [CH2-]C(=O)CC(NB(O)O)C(=O)O | 63.2 |
| CC(=O)[CH]C(NB(O)O)C(=O)O | CC(=O)[CH-]C(NB(O)O)C(=O)O | 63.4 |
| CC(=O)C[C](NB(O)O)C(=O)O | CC(=O)C[C-](NB(O)O)C(=O)O | 39.2 |
| CC(=O)CC([N]B(O)O)C(=O)O | CC(=O)CC([N-]B(O)O)C(=O)O | 76.6 |
| CC(=O)CC(NB([O])O)C(=O)O | CC(=O)CC(NB([O-])O)C(=O)O | 85.5 |
| CC(=O)CC(NB(O)O)C([O])=O | CC(=O)CC(NB(O)O)C(=O)[O-] | 92.9 |